Enthalpies of isomers (computed, gas phase, 298.15 K)

C11H12N2O3 (±0.03 eV)

isomer: enthalpy above the lowest of these (eV)
O=[N+]([O-])c1ccc(C/C(=N\O)C2CC2)cc1: 5.968
CC[C@@H]1C(=O)N[C@H]1c1ccc([N+](=O)[O-])cc1: 3.795
CC(=O)CC(=O)O/N=C/c1ccc(N)cc1: 2.226
COc1cnc2cc[nH]c2c1[C@@H](C)C(=O)O: 0.821
CC(=O)NCNC(=O)c1cccc(C=O)c1: 0.171
CC(=O)NC(=O)CC(=O)c1ccc(N)cc1: 0.000

C6H7BrO (±0.008 eV)

O=C/C=C(/Br)C1CC1: 0.065
O=C/C=C(\Br)C1CC1: 0.000

C11H19N3OSSi (±0.012 eV)

C[Si](C)(C)[C@@H]1N[C@@H](Sc2cnno2)[C@@H]2CC[C@H]21: 1.039
C[Si](C)(C)[C@@H]1N[C@H](Sc2cnno2)[C@@H]2CC[C@H]21: 0.979
C[Si](C)(C)[C@@H]1N[C@H](Sc2cnno2)[C@@H]2CC[C@@H]21: 0.114
C[Si](C)(C)[C@@H]1N[C@@H](Sc2cnno2)[C@@H]2CC[C@@H]21: 0.000

C14H18N6OS (±0.014 eV)

O=C(Nc1ccncc1)N[C@@H](Cc1cnn[nH]1)C[C@H]1CCS1: 0.094
O=C(Nc1ccncc1)N[C@@H](Cc1cnn[nH]1)C[C@@H]1CCS1: 0.000